Computed forces (±0.009 eV/Å), one bond to hydrogen stretched or pressed. Atoms in the order of the SMILES, hydrogens last

| molecule | bond | relaxed length (Å) | length (Å) | force on H, away from its neighbour (eV/Å) | energy above the relaxed shape (eV) |
| --- | --- | --- | --- | --- | --- |
| C/C(=C\c1ccccc1)Oc1ccccc1 | C1–H17 | 1.09 | 1.19 | -2.64 | 0.16 |